## Reaction enthalpies from bond strengths, computed (isolated molecules, 298.15 K, bond dissociation enthalpies in kJ/mol, ±2 kJ/mol)

C=COC(=O)CCC + OO -> CCCO + C=COC(=O)O: ΔH -257 kJ/mol
  broken: C-C in C=COC(=O)CCC 394, O-O in OO 210
  formed: C-O in CCCO 393, C-O in C=COC(=O)O 468